Enthalpies of isomers (calculated, gas phase, 298.15 K):

C8H17NO2 (±0.2 kcal/mol):

isomer: enthalpy above the lowest of these (kcal/mol)
OCCN[C@@H]1CCC[C@H](O)C1: 0.5
OCCN[C@@H]1CCC[C@@H](O)C1: 0.0

C8H15O2P (±0.5 kcal/mol):

C=C[C@@H](OC/C=C\O)P(C)C: 70.7
C=C[C@@H](O)OC/C=C/P(C)C: 67.2
CP(C)[C@@H](O)C(=O)CC1CC1: 52.5
CP(C)CC(=O)[C@@H](O)C1CC1: 51.1
CC[C@@H](O)/C=C/C(=O)P(C)C: 48.3
COC(=O)[C@@H]1CC[C@H]1P(C)C: 42.4
C=C(C)[C@@H](O)C(=O)CP(C)C: 42.1
CC(=O)O[C@@H]1CC[C@H]1P(C)C: 37.8
C=CC[C@@H](OC(C)=O)P(C)C: 36.9
C=C[C@@H](CP(C)C)OC(C)=O: 35.5
CC[C@@H]1C(=O)OC[C@H]1P(C)C: 22.4
CP(C)(=O)[C@@H]1CCC[C@H]1C=O: 0.0